Proton affinities, calculated (gas phase, 298.15 K, from a machine-learned potential, ±0.5 kcal/mol):

Nc1ccc(C#CCC2CCC2)cc1

ion formed	atom	proton affinity (kcal/mol)
[NH3+]c1ccc(C#CCC2CCC2)cc1	N	211.2

CS(=O)C(Cl)Cl

ion formed	atom	proton affinity (kcal/mol)
CS(=[OH+])C(Cl)Cl	O	201.5